## Tautomeric equilibria, calculated (gas phase, 298.15 K, machine-learned potential, ±0.2 kcal/mol)

tautomer A: tautomer B; ΔH (A to B) (kcal/mol); ΔG (A to B) (kcal/mol)
CCC(=O)Cl: CC=C(O)Cl; 19.2; 18.4